Geometry, calculated (gas phase, Å, at the energy minimum)

35
C11H19NO2S2
C 1.253 1.612 1.713
C 0.817 -0.679 0.984
H 3.837 -0.021 0.994
H 3.131 2.372 2.459
H -2.529 -2.958 -0.081
H 0.015 -0.700 1.720
O -2.072 0.388 1.923
H -0.218 -2.667 -0.842
H 0.818 1.598 2.710
O 2.430 2.445 -0.760
N 1.782 0.286 1.375
H -3.856 -1.185 0.808
H 2.629 1.905 -1.527
C -2.012 -2.019 0.130
H -2.039 -2.722 -2.504
C -2.469 0.382 0.780
H -0.670 -1.747 -3.051
C -3.037 -0.885 0.150
H 2.242 3.555 1.475
C -2.417 -0.610 -2.561
C 3.158 1.939 0.354
H -1.878 0.332 -2.468
S 0.045 -0.303 -0.667
H -2.507 1.299 0.172
S -3.843 -0.612 -1.445
H -1.581 -2.099 1.128
C -0.915 -1.830 -0.916
C 2.481 2.501 1.594
H 2.818 -0.047 -0.454
H -2.850 -0.651 -3.559
C -1.489 -1.793 -2.332
C 2.965 0.434 0.519
H 0.483 1.934 1.004
H 4.212 2.214 0.276
H 1.268 -1.668 0.897
SMILES: O=C[C@@H]1C[C@H](SCN2CC[C@H](O)C2)CCS1

18
C7H6BrF3O
C 0.615 -1.391 -0.315
H 1.462 0.145 -1.733
C -1.182 1.711 1.112
H 0.352 -2.422 -0.545
C 1.829 -1.354 0.564
C -0.230 0.841 0.355
C -0.620 0.256 -0.961
H 0.799 1.148 0.506
C -0.585 -0.628 0.272
H 0.318 -1.016 -2.462
F -1.203 2.954 0.627
H 1.806 -2.034 1.434
H -1.401 -1.036 0.846
F -0.804 1.795 2.395
Br -2.061 0.855 -2.027
C 0.580 -0.468 -1.563
O 2.763 -0.607 0.394
F -2.436 1.250 1.101
SMILES: O=C[C@@H]1C[C@@]2(Br)[C@@H]1[C@@H]2C(F)(F)F

24
C8H11F2NOS
F -2.143 -1.878 -0.555
H -1.411 0.964 1.347
H -1.492 -0.768 1.668
C 0.978 0.141 -0.467
F -0.438 -1.827 -1.913
H 0.989 0.485 -2.587
H 1.964 -1.051 3.116
C 1.082 -1.149 2.461
O 0.733 -2.228 2.045
H 1.808 1.768 -1.681
H -0.291 -2.353 0.011
C 0.965 1.079 -1.673
S 1.606 1.006 1.005
C 0.422 0.153 2.090
H -1.650 0.206 -1.870
C -0.858 0.030 1.281
H 0.303 0.762 2.987
N -1.310 0.718 -1.066
C -0.808 -1.629 -0.612
H -0.762 2.209 -2.447
H -0.333 2.547 -0.768
H 1.569 -0.758 -0.634
C -0.392 1.764 -1.526
C -0.530 -0.191 -0.212
SMILES: O=C[C@@H]1C[C@@]2(C(F)F)NCC[C@H]2S1

24
C8H11F2NOS
H 0.243 -3.781 -1.519
H 1.129 0.978 -1.800
H -1.206 2.701 1.300
C -1.933 0.975 0.174
C -1.240 1.618 1.407
C -0.977 -0.164 -0.116
C 0.401 0.395 0.209
C 0.818 -1.699 -1.040
H 1.521 -1.713 -1.872
H -2.934 0.624 0.408
H -1.778 1.380 2.323
F 2.160 1.842 -0.328
N 0.126 1.025 1.485
H -1.990 1.676 -0.653
H -1.148 -0.944 0.631
C 0.466 -3.122 -0.664
O 0.375 -3.522 0.470
C 0.962 1.392 -0.808
H 0.822 1.716 1.731
H 2.350 -0.607 0.066
H 1.142 -1.414 1.075
S -0.778 -1.001 -1.699
C 1.293 -0.846 0.159
F 0.177 2.493 -0.940
SMILES: O=C[C@@H]1C[C@]2(C(F)F)NCC[C@H]2S1